Calculated positions (Å) and forces (kJ/mol/Å, ±0.9), distorted molecules. Atoms in the order of the SMILES, hydrogens last

O=C[C@H](S)CC(F)F

Energy above the relaxed shape: 33.2 kJ/mol

{"atoms": ["O", "C", "C", "S", "C", "C", "F", "F", "H", "H", "H", "H", "H", "H"],
 "positions": [[0.071, 1.883, -0.944], [0.084, 1.651, 0.244], [0.217, 0.298, 0.78], [1.729, 0.321, 1.825], [0.221, -0.818, -0.18], [-1.145, -0.945, -0.908], [-2.071, -1.142, -0.028], [-1.091, -2.044, -1.758], [-0.052, 2.482, 0.984], [-0.549, 0.137, 1.552], [2.611, 0.543, 0.796], [0.996, -0.616, -0.978], [0.404, -1.756, 0.252], [-1.361, -0.078, -1.599]],
 "forces": [[16.4, 10.0, 2.4], [-65.3, 137.1, -54.9], [35.4, -56.6, 213.9], [51.5, 14.0, -61.0], [-33.1, 79.3, -322.3], [266.2, 89.0, -256.8], [-197.9, -35.5, 137.7], [-5.0, 30.8, 63.6], [21.2, -50.4, -25.3], [0.4, 15.6, -15.1], [-52.2, -12.1, 56.7], [-74.6, -33.0, 78.1], [37.8, -113.0, 80.1], [-0.8, -75.2, 102.9]]}

Bond to hydrogen, length, relaxed length, force on H away from its neighbour:
C2–H9 1.121 1.100 -56.6
C3–H10 1.099 1.092 -13.2
S4–H11 1.373 1.340 -78.0
C5–H12 1.131 1.089 -112.2
C5–H13 1.049 1.089 140.7
C6–H14 1.130 1.087 -120.5

C#C[C@H]1CCC=C[C@H]1C(N)=O

Energy above the relaxed shape: 549.6 kJ/mol

{"atoms": ["C", "C", "C", "C", "C", "C", "C", "C", "C", "N", "O", "H", "H", "H", "H", "H", "H", "H", "H", "H", "H", "H"],
 "positions": [[1.844, 2.039, 0.367], [1.008, 1.406, -0.197], [-0.13, 0.716, -0.796], [0.646, -0.458, -1.873], [1.405, -1.43, -0.932], [0.517, -1.537, 0.253], [-0.701, -1.292, 0.866], [-1.17, 0.027, -0.095], [-1.748, 1.232, 0.731], [-1.362, 1.073, 2.025], [-2.52, 1.991, 0.31], [2.34, 2.638, 0.911], [-0.658, 1.44, -1.628], [1.305, -0.19, -2.58], [-0.267, -1.039, -2.262], [2.309, -1.216, -0.454], [1.668, -2.364, -1.228], [0.765, -2.617, 0.918], [-1.114, -1.606, 1.69], [-2.032, -0.407, -0.734], [-0.527, 0.506, 2.253], [-1.681, 1.951, 2.619]],
 "forces": [[-236.8, -281.3, -249.9], [-219.0, -80.2, -0.9], [311.6, 5.2, -733.5], [-314.6, -176.2, 371.9], [-338.9, 298.0, 137.6], [-142.2, -754.0, 593.8], [464.4, 629.1, -973.7], [-393.1, -163.3, 334.4], [183.3, -534.1, 132.9], [-65.8, 304.8, 228.5], [-243.4, 324.1, -131.8], [353.2, 365.7, 323.7], [121.1, -141.8, 216.0], [160.2, 191.6, -269.1], [146.6, 86.5, 18.7], [177.4, 182.1, 16.8], [-22.0, -285.5, -161.9], [58.9, 246.4, -163.3], [-196.0, -173.2, 392.6], [152.9, 117.1, 53.1], [-93.3, 98.9, -14.9], [135.6, -259.8, -121.1]]}

Bond to hydrogen, length, relaxed length, force on H away from its neighbour:
C1–H12 0.949 1.061 600.9
C3–H13 1.223 1.091 -283.2
C4–H14 1.003 1.089 346.1
C4–H15 1.150 1.092 -166.4
C5–H16 1.045 1.093 198.5
C5–H17 1.014 1.091 304.4
C6–H18 1.292 1.083 -278.6
C7–H19 0.974 1.083 471.2
C8–H20 1.157 1.093 -187.1
N10–H21 1.035 1.005 -132.8
N10–H22 1.107 1.005 -310.1

C=C[C@H](S/C=C\C)[Si](C)(C)C

Energy above the relaxed shape: 35.8 kJ/mol

{"atoms": ["C", "C", "C", "S", "C", "C", "C", "Si", "C", "C", "C", "H", "H", "H", "H", "H", "H", "H", "H", "H", "H", "H", "H", "H", "H", "H", "H", "H", "H"],
 "positions": [[-1.169, 2.669, 0.844], [-0.261, 1.89, 0.194], [-0.392, 0.409, 0.107], [1.117, -0.462, 0.681], [1.186, 0.066, 2.326], [1.868, -0.582, 3.272], [2.56, -1.878, 3.087], [-0.812, -0.134, -1.643], [0.538, 0.41, -2.816], [-2.479, 0.529, -2.11], [-0.877, -2.066, -1.693], [-1.949, 2.25, 1.37], [-1.0, 3.735, 0.857], [0.608, 2.32, -0.335], [-1.224, 0.073, 0.708], [0.713, 1.025, 2.499], [1.889, -0.119, 4.294], [2.402, -2.538, 3.933], [2.323, -2.337, 2.196], [3.683, -1.707, 3.068], [0.315, 0.081, -3.837], [1.529, 0.066, -2.538], [0.516, 1.496, -2.867], [-3.248, 0.169, -1.423], [-2.455, 1.606, -1.999], [-2.787, 0.262, -3.15], [-1.6, -2.438, -0.928], [0.08, -2.514, -1.486], [-1.22, -2.402, -2.687]],
 "forces": [[288.7, 22.3, -163.4], [-49.0, 60.7, 32.6], [41.0, 1.8, 2.1], [-31.1, -3.7, -78.1], [4.9, 35.2, 19.9], [-33.9, 59.0, 125.9], [224.0, 112.3, 181.2], [42.3, -188.4, -58.3], [-55.7, 26.4, -27.5], [-25.9, -8.3, -40.2], [-99.6, 78.2, 23.7], [-156.6, -71.5, 96.2], [-26.1, 8.3, 6.2], [-55.2, -8.5, 38.0], [-28.4, -11.5, 36.7], [-0.9, -2.1, 18.0], [3.3, -45.4, -105.8], [-19.0, -16.4, 2.9], [-67.5, -104.8, -181.5], [-107.9, -14.4, -0.1], [5.0, -14.9, 16.4], [3.6, 1.0, 7.9], [28.1, 21.7, 4.9], [4.0, -9.2, -6.5], [-12.4, 31.9, -18.0], [30.5, 21.4, 74.9], [45.5, 18.2, -54.5], [37.4, -12.4, 7.2], [10.6, 13.2, 39.1]]}

Bond to hydrogen, length, relaxed length, force on H away from its neighbour:
C1–H12 1.030 1.083 196.8
C1–H13 1.079 1.080 4.2
C2–H14 1.104 1.086 -64.9
C3–H15 1.080 1.094 45.9
C5–H16 1.083 1.084 1.4
C6–H17 1.122 1.082 -115.0
C7–H18 1.085 1.089 15.0
C7–H19 1.030 1.090 219.3
C7–H20 1.136 1.091 -108.8
C9–H21 1.096 1.091 -11.8
C9–H22 1.085 1.091 5.0
C9–H23 1.087 1.090 20.9
C10–H24 1.092 1.092 -3.9
C10–H25 1.083 1.089 29.6
C10–H26 1.117 1.091 -83.3
C11–H27 1.116 1.090 -72.9
C11–H28 1.077 1.089 39.8
C11–H29 1.104 1.091 -42.5

O=C(S)CC1CC1

Energy above the relaxed shape: 632.3 kJ/mol

{"atoms": ["O", "C", "S", "C", "C", "C", "C", "H", "H", "H", "H", "H", "H", "H", "H"],
 "positions": [[-0.772, -1.928, -1.273], [0.341, -1.358, -1.171], [1.821, -2.399, -1.017], [0.663, 0.025, -0.509], [-0.565, 0.631, -0.28], [-0.407, 1.795, 1.053], [-0.929, 0.492, 1.299], [1.283, -3.461, -1.673], [0.99, 0.735, -1.428], [1.25, -0.047, 0.24], [-1.187, 0.785, -0.751], [0.664, 1.983, 1.335], [-1.003, 2.918, 0.701], [-2.087, 0.641, 1.674], [-0.232, -0.16, 1.98]],
 "forces": [[280.5, 251.8, -61.5], [-122.6, -278.4, 242.2], [-28.0, -13.4, -104.3], [-276.7, 41.4, -1062.4], [1506.2, -148.4, 2151.1], [109.0, 393.2, -389.0], [-319.9, -86.1, 126.8], [18.2, 34.8, 36.9], [85.8, -181.8, 179.0], [417.9, -46.8, 456.8], [-1806.8, 440.6, -1435.5], [-111.9, 2.6, -50.4], [140.7, -373.8, 158.9], [275.5, -131.4, -102.8], [-167.8, 95.4, -145.8]]}

Bond to hydrogen, length, relaxed length, force on H away from its neighbour:
S3–H8 1.359 1.338 -52.2
C4–H9 1.206 1.095 -220.1
C4–H10 0.954 1.092 619.1
C5–H11 0.795 1.080 2348.7
C6–H12 1.123 1.081 -118.9
C6–H13 1.319 1.079 -424.2
C7–H14 1.226 1.079 -307.6
C7–H15 1.172 1.082 -237.5

CC(=O)CC(=O)C(=O)Cc1cccs1

Energy above the relaxed shape: 648.7 kJ/mol

{"atoms": ["C", "C", "O", "C", "C", "O", "C", "O", "C", "C", "C", "C", "C", "S", "H", "H", "H", "H", "H", "H", "H", "H", "H", "H"],
 "positions": [[-2.462, 3.499, -0.02], [-1.451, 2.721, -0.741], [-0.527, 3.038, -1.251], [-1.819, 1.101, -0.351], [-0.54, 0.432, -0.869], [-0.479, -0.268, -1.907], [0.639, 0.483, 0.247], [0.486, 1.147, 1.025], [1.857, -0.161, -0.217], [1.805, -1.577, 0.249], [1.434, -2.666, -0.506], [1.245, -3.84, 0.305], [1.799, -3.627, 1.499], [2.396, -1.987, 1.771], [-2.356, 4.644, -0.135], [-2.288, 3.486, 1.258], [-3.517, 3.281, -0.024], [-1.996, 0.976, 0.519], [-2.653, 0.853, -1.081], [1.978, 0.01, -1.444], [2.671, 0.352, 0.213], [0.865, -2.503, -1.238], [0.938, -4.911, 0.016], [2.017, -4.434, 2.411]],
 "forces": [[-3.7, 443.0, 424.1], [-907.5, -563.2, 689.0], [830.4, 317.3, -519.3], [316.0, 251.8, -1411.6], [-120.5, -344.5, -66.3], [7.3, 211.0, 218.5], [140.8, -1210.9, -1980.3], [-317.5, 1467.5, 1910.1], [126.9, -87.2, -322.6], [119.1, -18.3, -193.5], [145.4, -71.7, 605.4], [68.0, -169.1, -110.4], [169.3, -188.5, 487.9], [-61.9, -145.7, 42.0], [-11.9, -162.7, -35.4], [8.6, -54.7, -343.6], [-14.6, -63.8, -72.0], [-217.1, -125.8, 1061.1], [85.0, 7.0, 112.4], [-57.5, -84.4, 318.8], [103.2, 54.2, 61.3], [-361.8, 109.8, -632.1], [29.5, 207.7, 16.8], [-75.4, 221.7, -260.4]]}

Bond to hydrogen, length, relaxed length, force on H away from its neighbour:
C1–H15 1.156 1.084 -158.8
C1–H16 1.290 1.090 -338.7
C1–H17 1.077 1.090 27.5
C4–H18 0.897 1.090 1090.0
C4–H19 1.136 1.090 -136.2
C9–H20 1.245 1.088 -331.4
C9–H21 1.054 1.088 131.1
C11–H22 0.941 1.079 729.2
C12–H23 1.151 1.078 -205.3
C13–H24 1.237 1.077 -349.9

C=C[C@H](F)OC(=O)CCCO

Energy above the relaxed shape: 135.3 kJ/mol

{"atoms": ["C", "C", "C", "F", "O", "C", "O", "C", "C", "C", "O", "H", "H", "H", "H", "H", "H", "H", "H", "H", "H", "H"],
 "positions": [[0.7, -0.722, 3.899], [0.845, 0.351, 3.163], [1.297, 0.153, 1.72], [2.506, 0.917, 1.636], [0.39, 0.745, 0.927], [0.524, 0.37, -0.402], [1.235, -0.471, -0.773], [-0.563, 1.021, -1.207], [-0.699, 0.43, -2.586], [-1.51, -0.72, -2.671], [-1.193, -1.754, -1.645], [0.999, -1.723, 3.559], [0.346, -0.655, 4.951], [0.647, 1.399, 3.5], [1.645, -0.765, 1.508], [-1.547, 1.01, -0.611], [-0.27, 2.148, -1.212], [-1.179, 1.255, -3.202], [0.262, 0.302, -2.972], [-2.604, -0.474, -2.384], [-1.571, -1.216, -3.673], [-0.153, -1.762, -1.776]],
 "forces": [[-21.4, -109.5, 211.0], [5.3, 79.9, -144.0], [106.4, 446.2, 379.0], [-32.8, -10.4, -30.3], [-21.5, -7.2, -173.1], [-354.5, 138.7, 117.2], [246.4, -183.4, -87.1], [-53.3, 222.9, 131.7], [-16.1, 424.5, -28.9], [-444.4, -380.4, 97.2], [342.8, 122.1, -186.7], [-33.0, 50.9, -1.7], [32.5, -8.7, -87.8], [11.9, -115.3, -42.7], [29.3, -331.0, -104.5], [145.3, -19.3, -77.3], [-50.8, -171.2, -27.9], [50.7, -98.4, 33.6], [160.4, -35.3, -76.0], [154.4, -18.9, -58.0], [33.2, 54.9, 69.6], [-291.1, -51.2, 86.8]]}

Bond to hydrogen, length, relaxed length, force on H away from its neighbour:
C1–H12 1.099 1.081 -54.8
C1–H13 1.112 1.079 -93.9
C2–H14 1.119 1.082 -123.0
C3–H15 1.004 1.086 334.7
C8–H16 1.150 1.091 -164.1
C8–H17 1.164 1.092 -178.4
C9–H18 1.136 1.090 -111.1
C9–H19 1.044 1.092 180.2
C10–H20 1.157 1.091 -164.3
C10–H21 1.120 1.094 -88.4
O11–H22 1.048 0.962 -299.3

CS(=O)(=O)C[C@H](O)CN

Energy above the relaxed shape: 965.1 kJ/mol

{"atoms": ["C", "S", "O", "O", "C", "C", "O", "C", "N", "H", "H", "H", "H", "H", "H", "H", "H", "H", "H", "H"],
 "positions": [[2.014, -0.037, 2.487], [0.553, -0.448, 1.358], [-0.549, 0.133, 1.889], [0.741, -1.965, 1.332], [0.938, 0.089, -0.075], [-0.161, -0.323, -1.493], [0.156, 0.235, -2.551], [-1.564, -0.591, -0.978], [-1.977, 0.935, -0.761], [2.811, -0.321, 1.99], [1.721, -0.463, 3.093], [1.935, 1.215, 2.298], [0.598, 1.214, -0.165], [1.941, 0.032, -0.63], [0.279, -1.353, -1.682], [-0.456, 0.917, -2.621], [-1.85, -1.085, -0.275], [-2.086, -0.731, -1.965], [-1.862, 1.036, 0.044], [-2.894, 1.137, -0.963]],
 "forces": [[266.6, 1708.7, -1935.2], [775.2, -888.0, 302.1], [-565.0, 266.6, 195.2], [-137.0, 333.7, -24.0], [-42.9, 541.7, -867.5], [236.4, -991.3, 822.7], [117.1, 315.1, -458.7], [145.0, 1076.1, -1126.9], [25.4, -396.2, -1406.9], [370.0, -164.4, -185.9], [-782.4, -1166.8, 1914.3], [38.9, -326.7, 176.4], [100.9, -164.9, 67.4], [-129.1, -45.7, 166.2], [-45.4, 40.6, 100.6], [-149.1, 292.2, -91.6], [-215.1, -607.9, 775.7], [0.4, -89.8, 110.3], [232.3, 251.2, 1537.3], [-242.3, 15.7, -71.4]]}

Bond to hydrogen, length, relaxed length, force on H away from its neighbour:
C1–H10 0.981 1.086 442.3
C1–H11 0.797 1.087 2368.0
C1–H12 1.269 1.087 -351.1
C5–H13 1.179 1.090 -191.6
C5–H14 1.148 1.090 -190.9
C6–H15 1.136 1.090 -71.1
O7–H16 0.919 0.967 323.1
C8–H17 0.906 1.091 1001.7
C8–H18 1.125 1.089 -85.8
N9–H19 0.819 1.013 1573.8
N9–H20 0.960 1.009 249.7

C=C[C@H](OC/C=C/B(O)O)[S@](C)=O

Energy above the relaxed shape: 564.0 kJ/mol

{"atoms": ["C", "C", "C", "O", "C", "C", "C", "B", "O", "O", "S", "C", "O", "H", "H", "H", "H", "H", "H", "H", "H", "H", "H", "H", "H", "H"],
 "positions": [[3.739, -0.483, 1.523], [2.855, -0.536, 0.661], [1.478, -0.017, 1.085], [0.371, -0.535, 0.117], [-0.873, -0.227, 0.696], [-1.822, -1.053, -0.283], [-2.927, -0.225, -0.508], [-3.954, -0.772, -1.603], [-5.019, -0.236, -1.833], [-3.773, -2.035, -2.071], [1.479, 1.685, 0.882], [2.151, 1.954, -0.829], [2.524, 2.272, 1.755], [3.916, -0.049, 2.519], [4.694, -1.112, 1.16], [2.888, -0.996, -0.21], [1.384, -0.036, 2.038], [-0.814, -1.061, 1.595], [-1.031, 0.655, 1.16], [-1.623, -1.924, -0.657], [-3.092, 0.736, -0.139], [-5.225, 0.773, -1.391], [-4.389, -2.294, -2.743], [2.169, 2.952, -1.192], [1.554, 1.351, -1.437], [3.231, 1.598, -0.89]],
 "forces": [[895.5, -209.2, 320.6], [-722.0, 145.4, 94.9], [124.3, -131.1, -921.3], [358.5, 236.3, 199.8], [51.5, -1026.2, 33.5], [-296.4, 1124.0, 400.1], [83.4, -477.3, -301.4], [686.3, -337.0, 367.3], [-915.5, 878.2, -55.4], [115.3, -59.2, -25.1], [-1.5, 446.2, -172.9], [187.0, -155.6, 123.9], [4.8, -32.8, 60.9], [-102.2, -15.0, -70.1], [-151.4, 168.6, 99.0], [38.3, -191.4, -366.7], [-153.7, -131.4, 619.5], [-68.0, 206.9, -89.5], [-88.7, 310.4, 29.6], [117.6, -460.9, -187.5], [41.6, 130.6, 96.8], [108.5, -444.9, -188.6], [-43.5, -8.8, -26.0], [-49.8, 101.6, 40.6], [-88.8, -90.8, -121.5], [-131.1, 23.3, 39.8]]}

Bond to hydrogen, length, relaxed length, force on H away from its neighbour:
C1–H14 1.101 1.080 -85.8
C1–H15 1.200 1.080 -238.9
C2–H16 0.986 1.083 414.7
C3–H17 0.958 1.095 634.1
C5–H18 1.228 1.097 -209.4
C5–H19 1.009 1.094 298.8
C6–H20 0.969 1.085 511.0
C7–H21 1.043 1.088 148.1
O9–H22 1.121 0.957 -494.9
O10–H23 0.948 0.959 49.1
C12–H24 1.062 1.087 80.7
C12–H25 1.044 1.089 174.0
C12–H26 1.139 1.088 -133.7